Proton affinities (calculated, gas phase, 298.15 K, ±2 kJ/mol)

**NC1CCN(C=O)CC1**

ion formed: atom | proton affinity (kJ/mol)
NC1CCN(C=[OH+])CC1: O | 904.0
[NH3+]C1CCN(C=O)CC1: N | 902.0

**C=COCC=CN(C)C**

C=COCC=C[NH+](C)C: N | 954.9

**CC(=O)c1nnon1**

CC(=[OH+])c1nnon1: O | 758.1
CC(=O)c1non[nH+]1: N | 747.8
CC(=O)c1nno[nH+]1: N | 724.9
CC(=O)c1n[nH+]on1: N | 688.6

**NC(=O)c1cccc(NC(=O)CC2CC2)c1**

NC(=[OH+])c1cccc(NC(=O)CC2CC2)c1: O | 914.9
NC(=O)c1cccc(NC(=[OH+])CC2CC2)c1: O | 902.0